**Heats of reaction (computed, isolated molecules, 298.15 K, ±2 kJ/mol)**

reaction: type | reaction enthalpy (kJ/mol)
CCC(C)(C)C1CC1 + ClCl ⇌ CCC(C)(C)C1CC1Cl + Cl: chlorination of a saturated carbon | -122
CCC(C)(C)C1CC1 + [H][H] ⇌ CCCC(C)(C)CC: opening of the three-membered ring with hydrogen | -152
CCC(C)(C)C1CCC1 + ClCl ⇌ CCC(C)(C)C1CC(Cl)C1 + Cl: chlorination of a saturated carbon | -137
CCC(C)(C)C1CCC1 + [H][H] ⇌ CCC(C)C(C)(C)CC: opening of the four-membered ring with hydrogen | -135
CCC(C)(C)CC + ClCl ⇌ CCC(C)(C)CCCl + Cl: chlorination of a saturated carbon | -120
CCC(C)(C)CC + ClCl ⇌ CCC(C)(CC)CCl + Cl: chlorination of a saturated carbon | -122
CCC(C)(C)CC#N + O ⇌ CCC(C)(C)CC(N)=O: addition of water to the C≡N bond | -63
CCC(C)(C)CC#N + C ⇌ CCC#N + CCC(C)C: exchange of groups with methane | 25
CCC(C)(C)CC(=O)O + C ⇌ CC + CC(C)(C)CC(=O)O: exchange of groups with methane | 7
CCC(C)(C)CC(=O)O ⇌ CCC(C)(C)C + O=C=O: loss of carbon dioxide | -31
CCC(C)(C)CC(C)=O + [H][H] ⇌ CCC(C)(C)CC(C)O: hydrogenation of the C=O bond | -52
CCC(C)(C)CC(C)=O + CN ⇌ CCC(C)(C)CC(C)=NC + O: imine formation with methylamine | 1
CCC(C)(C)CCO + ClCl ⇌ CCC(C)(C)CC(O)Cl + Cl: chlorination of a saturated carbon | -144
CCC(C)(C)CCO ⇌ CCC(C)(C)CC=O + [H][H]: loss of hydrogen from the alcohol | 67
CCC(C)(C)CO + C ⇌ CCC(C)(C)C + CO: exchange of groups with methane | 23
CCC(C)(C)CO ⇌ CCC(C)(C)C=O + [H][H]: loss of hydrogen from the alcohol | 68
CCC(C)(C)COC + ClCl ⇌ CCC(C)(C)COCCl + Cl: chlorination of a saturated carbon | -135
CCC(C)(C)COC + C ⇌ CC + COCC(C)(C)C: exchange of groups with methane | 7
CCC(C)(C)Cc1ccccc1 + O[N+](=O)[O-] ⇌ CCC(C)(C)Cc1ccccc1[N+](=O)[O-] + O: nitration of the aromatic ring with nitric acid | -117
CCC(C)(C)Cc1ccccc1 + C ⇌ CC + CCC(C)Cc1ccccc1: exchange of groups with methane | 18
CCC(C)(C)Cl ⇌ C=C(C)CC + Cl: loss of hydrogen chloride | 74
CCC(C)(C)Cl + ClCl ⇌ CC(Cl)C(C)(C)Cl + Cl: chlorination of a saturated carbon | -126
CCC(C)(C)F + C ⇌ CC + CCC(C)F: exchange of groups with methane | 29
CCC(C)(C)F + C ⇌ CC + CC(C)(C)F: exchange of groups with methane | 8